**Isomers of C6H10N2O2, calculated (gas phase, 298.15 K, from a machine-learned potential, ±1.9 kJ/mol)**

{"isomer": "NC(=O)[C@H]1CCN(C=O)C1", "delta_h_relative_to_the_lowest_isomer_listed_kj_per_mol": 0}
{"isomer": "CN(C)[C@H]1CC(=O)NC1=O", "delta_h_relative_to_the_lowest_isomer_listed_kj_per_mol": 23}
{"isomer": "CN(C)COC(=O)CC#N", "delta_h_relative_to_the_lowest_isomer_listed_kj_per_mol": 114}
{"isomer": "CO/C(CO)=N/CCC#N", "delta_h_relative_to_the_lowest_isomer_listed_kj_per_mol": 165}